Conformers, calculated (gas phase, atoms numbered as in the SMILES, hydrogens last, ±0.004 eV):

CN(C)Cc1cccc([N+](=O)[O-])c1:

conformer	shape	relative energy (eV)
1	C1-N2-C4-C5 170°; N2-C4-C5-C6 -48°; C8-C9-N10-O11 1°	0.000
2	C1-N2-C4-C5 68°; N2-C4-C5-C6 -135°; C8-C9-N10-O11 179°	0.009
3	C1-N2-C4-C5 64°; N2-C4-C5-C6 89°; C8-C9-N10-O11 -1°	0.060

CN(C)Cc1cccc([Si](C)(C)C)c1:

conformer	shape	relative energy (eV)
1	C1-N2-C4-C5 -172°; N2-C4-C5-C6 56°; C8-C9-Si10-C11 1°	0.000
2	C1-N2-C4-C5 -172°; N2-C4-C5-C6 -128°; C8-C9-Si10-C11 -125°	0.001
3	C1-N2-C4-C5 172°; N2-C4-C5-C6 -49°; C8-C9-Si10-C11 -164°	0.006
4	C1-N2-C4-C5 63°; N2-C4-C5-C6 -89°; C8-C9-Si10-C11 -1°	0.045
5	C1-N2-C4-C5 -63°; N2-C4-C5-C6 -88°; C8-C9-Si10-C11 -163°	0.052

CN(C)c1cccc(CC2CC2)c1:

conformer	shape	relative energy (eV)
1	C1-N2-C4-C5 164°; C7-C8-C9-C10 -88°; C8-C9-C10-C11 38°	0.000
2	C1-N2-C4-C5 18°; C7-C8-C9-C10 -92°; C8-C9-C10-C11 -87°	0.000
3	C1-N2-C4-C5 -162°; C7-C8-C9-C10 83°; C8-C9-C10-C11 157°	0.000
4	C1-N2-C4-C5 18°; C7-C8-C9-C10 94°; C8-C9-C10-C11 -85°	0.002
5	C1-N2-C4-C5 162°; C7-C8-C9-C10 -89°; C8-C9-C10-C11 156°	0.002

CN(C)c1cccc(CCCl)c1:

conformer	shape	relative energy (eV)
1	C1-N2-C4-C5 18°; C7-C8-C9-C10 -87°; C8-C9-C10-Cl11 -179°	0.000
2	C1-N2-C4-C5 162°; C7-C8-C9-C10 -84°; C8-C9-C10-Cl11 -68°	0.023
3	C1-N2-C4-C5 -134°; C7-C8-C9-C10 -82°; C8-C9-C10-Cl11 179°	0.023
4	C1-N2-C4-C5 18°; C7-C8-C9-C10 81°; C8-C9-C10-Cl11 68°	0.027

CN(C)c1cccc(COc2ccccc2)c1:

conformer	shape	relative energy (eV)
1	C1-N2-C4-C5 162°; C7-C8-C9-O10 -156°; C8-C9-O10-C11 72°; C9-O10-C11-C12 -1°	0.000
2	C1-N2-C4-C5 162°; C7-C8-C9-O10 -29°; C8-C9-O10-C11 -73°; C9-O10-C11-C12 -177°	0.027
3	C1-N2-C4-C5 -165°; C7-C8-C9-O10 -27°; C8-C9-O10-C11 -75°; C9-O10-C11-C12 5°	0.031

CN(C)c1cccc(Cc2cccs2)c1:

conformer	shape	relative energy (eV)
1	C1-N2-C4-C5 164°; C7-C8-C9-C10 -133°; C8-C9-C10-C11 -111°	0.000
2	C1-N2-C4-C5 -19°; C7-C8-C9-C10 126°; C8-C9-C10-C11 121°	0.001
3	C1-N2-C4-C5 -19°; C7-C8-C9-C10 -80°; C8-C9-C10-C11 127°	0.017
4	C1-N2-C4-C5 164°; C7-C8-C9-C10 -97°; C8-C9-C10-C11 94°	0.029
5	C1-N2-C4-C5 -164°; C7-C8-C9-C10 110°; C8-C9-C10-C11 -66°	0.029